Calculated bonds broken and formed (isolated molecules, 298.15 K, bond dissociation enthalpies in kcal/mol, ±0.6 kcal/mol):

NCCC=Cc1cccc(O)c1 + C -> CC=CCCN + Oc1ccccc1; broken C-C in NCCC=Cc1cccc(O)c1 116.8, C-H in C 104.7; formed C-C in CC=CCCN 101.6, C-H in Oc1ccccc1 112.6; ΔH 221.5 - 214.2 = 7.3 kcal/mol